Electron affinities of radicals, computed (isolated molecules, 298.15 K, ±2 kJ/mol)

{"radical": "CC(=O)NCOC(=O)[C](N)C1CC1", "anion": "CC(=O)NCOC(=O)[C-](N)C1CC1", "electron_affinity_kj_per_mol": 96.5}
{"radical": "CC(=O)NCOC(=O)[C](N)N(C)C", "anion": "CC(=O)NCOC(=O)[C-](N)N(C)C", "electron_affinity_kj_per_mol": 126.1}
{"radical": "CC(=O)NCOC(=O)[C](N)O", "anion": "CC(=O)NCOC(=O)[C-](N)O", "electron_affinity_kj_per_mol": 137.4}
{"radical": "CC(=O)NCOC(=O)[C](N)Cc1ccccc1", "anion": "CC(=O)NCOC(=O)[C-](N)Cc1ccccc1", "electron_affinity_kj_per_mol": 145.6}
{"radical": "CC(=O)NCOC(=O)C([NH])Cc1ccccc1", "anion": "CC(=O)NCOC(=O)C([NH-])Cc1ccccc1", "electron_affinity_kj_per_mol": 149.0}
{"radical": "CC(=O)NCOC(=O)C([NH])C1CC1", "anion": "CC(=O)NCOC(=O)C([NH-])C1CC1", "electron_affinity_kj_per_mol": 152.6}
{"radical": "CC(=O)NCOC(=O)[C](N)OC(C)=O", "anion": "CC(=O)NCOC(=O)[C-](N)OC(C)=O", "electron_affinity_kj_per_mol": 159.7}
{"radical": "CC(=O)NCOC(=O)[C](N)CO", "anion": "CC(=O)NCOC(=O)[C-](N)CO", "electron_affinity_kj_per_mol": 159.8}
{"radical": "CC(=O)NCOC(=O)[C](N)C(N)=O", "anion": "CC(=O)NCOC(=O)[C-](N)C(N)=O", "electron_affinity_kj_per_mol": 171.6}
{"radical": "CC(=O)NCOC(=O)[C](N)Cl", "anion": "CC(=O)NCOC(=O)[C-](N)Cl", "electron_affinity_kj_per_mol": 178.6}
{"radical": "CC(=O)NCOC(=O)C([NH])C(C)=O", "anion": "CC(=O)NCOC(=O)C([NH-])C(C)=O", "electron_affinity_kj_per_mol": 178.9}
{"radical": "CC(=O)NCOC(=O)C([NH])O", "anion": "CC(=O)NCOC(=O)C([NH-])O", "electron_affinity_kj_per_mol": 185.4}
{"radical": "[CH2]C(=O)NCOC(=O)C(N)Cl", "anion": "[CH2-]C(=O)NCOC(=O)C(N)Cl", "electron_affinity_kj_per_mol": 189.1}
{"radical": "[CH2]C(=O)NCOC(=O)C(N)C1CC1", "anion": "[CH2-]C(=O)NCOC(=O)C(N)C1CC1", "electron_affinity_kj_per_mol": 192.4}
{"radical": "[CH2]C(=O)NCOC(=O)C(N)OC(C)=O", "anion": "[CH2-]C(=O)NCOC(=O)C(N)OC(C)=O", "electron_affinity_kj_per_mol": 197.5}
{"radical": "[CH2]C(=O)NCOC(=O)C(N)C(F)(F)F", "anion": "[CH2-]C(=O)NCOC(=O)C(N)C(F)(F)F", "electron_affinity_kj_per_mol": 198.9}
{"radical": "CC(=O)NCOC(=O)[C](N)C(C)=O", "anion": "CC(=O)NCOC(=O)[C-](N)C(C)=O", "electron_affinity_kj_per_mol": 200.0}
{"radical": "[CH2]C(=O)NCOC(=O)C(N)N(C)C", "anion": "[CH2-]C(=O)NCOC(=O)C(N)N(C)C", "electron_affinity_kj_per_mol": 201.0}
{"radical": "[CH2]C(=O)NCOC(=O)C(N)[N+](=O)[O-]", "anion": "[CH2-]C(=O)NCOC(=O)C(N)[N+](=O)[O-]", "electron_affinity_kj_per_mol": 206.5}
{"radical": "[CH2]C(=O)NCOC(=O)C(N)Cc1ccccc1", "anion": "[CH2-]C(=O)NCOC(=O)C(N)Cc1ccccc1", "electron_affinity_kj_per_mol": 207.5}
{"radical": "CC(=O)NCOC(=O)[C](N)C(F)(F)F", "anion": "CC(=O)NCOC(=O)[C-](N)C(F)(F)F", "electron_affinity_kj_per_mol": 208.0}
{"radical": "CC(=O)NCOC(=O)C([NH])N(C)C", "anion": "CC(=O)NCOC(=O)C([NH-])N(C)C", "electron_affinity_kj_per_mol": 209.5}
{"radical": "[CH2]C(=O)NCOC(=O)C(N)C(C)=O", "anion": "[CH2-]C(=O)NCOC(=O)C(N)C(C)=O", "electron_affinity_kj_per_mol": 210.7}
{"radical": "[CH2]C(=O)NCOC(=O)C(N)CO", "anion": "[CH2-]C(=O)NCOC(=O)C(N)CO", "electron_affinity_kj_per_mol": 211.0}
{"radical": "[CH2]C(=O)NCOC(=O)C(N)O", "anion": "[CH2-]C(=O)NCOC(=O)C(N)O", "electron_affinity_kj_per_mol": 212.0}
{"radical": "CC(=O)NCOC(=O)[C](N)S(C)(=O)=O", "anion": "CC(=O)NCOC(=O)[C-](N)S(C)(=O)=O", "electron_affinity_kj_per_mol": 231.3}
{"radical": "[CH2]C(=O)NCOC(=O)C(N)S(C)(=O)=O", "anion": "[CH2-]C(=O)NCOC(=O)C(N)S(C)(=O)=O", "electron_affinity_kj_per_mol": 234.3}
{"radical": "CC(=O)NCOC(=O)C([NH])C(N)=O", "anion": "CC(=O)NCOC(=O)C([NH-])C(N)=O", "electron_affinity_kj_per_mol": 237.9}
{"radical": "[CH2]C(=O)OC(N)C(=O)OCNC(C)=O", "anion": "[CH2-]C(=O)OC(N)C(=O)OCNC(C)=O", "electron_affinity_kj_per_mol": 246.3}
{"radical": "CC(=O)NCOC(=O)C([NH])C(F)(F)F", "anion": "CC(=O)NCOC(=O)C([NH-])C(F)(F)F", "electron_affinity_kj_per_mol": 246.6}
{"radical": "[CH2]C(=O)NCOC(=O)C(N)C(N)=O", "anion": "[CH2-]C(=O)NCOC(=O)C(N)C(N)=O", "electron_affinity_kj_per_mol": 251.1}
{"radical": "[CH2]C(=O)C(N)C(=O)OCNC(C)=O", "anion": "[CH2-]C(=O)C(N)C(=O)OCNC(C)=O", "electron_affinity_kj_per_mol": 257.4}
{"radical": "[CH2]S(=O)(=O)C(N)C(=O)OCNC(C)=O", "anion": "[CH2-]S(=O)(=O)C(N)C(=O)OCNC(C)=O", "electron_affinity_kj_per_mol": 272.5}
{"radical": "CC(=O)NCOC(=O)C(N)[O]", "anion": "CC(=O)NCOC(=O)C(N)[O-]", "electron_affinity_kj_per_mol": 308.4}
{"radical": "CC(=O)[N]COC(=O)C(N)N(C)C", "anion": "CC(=O)[N-]COC(=O)C(N)N(C)C", "electron_affinity_kj_per_mol": 313.4}
{"radical": "CC(=O)[N]COC(=O)C(N)CO", "anion": "CC(=O)[N-]COC(=O)C(N)CO", "electron_affinity_kj_per_mol": 321.2}
{"radical": "CC(=O)[N]COC(=O)C(N)C1CC1", "anion": "CC(=O)[N-]COC(=O)C(N)C1CC1", "electron_affinity_kj_per_mol": 321.5}
{"radical": "CC(=O)[N]COC(=O)C(N)Cl", "anion": "CC(=O)[N-]COC(=O)C(N)Cl", "electron_affinity_kj_per_mol": 326.8}
{"radical": "CC(=O)[N]COC(=O)C(N)OC(C)=O", "anion": "CC(=O)[N-]COC(=O)C(N)OC(C)=O", "electron_affinity_kj_per_mol": 327.0}
{"radical": "CC(=O)[N]COC(=O)C(N)Cc1ccccc1", "anion": "CC(=O)[N-]COC(=O)C(N)Cc1ccccc1", "electron_affinity_kj_per_mol": 327.4}
{"radical": "CC(=O)[N]COC(=O)C(N)C(C)=O", "anion": "CC(=O)[N-]COC(=O)C(N)C(C)=O", "electron_affinity_kj_per_mol": 330.9}
{"radical": "CC(=O)[N]COC(=O)C(N)O", "anion": "CC(=O)[N-]COC(=O)C(N)O", "electron_affinity_kj_per_mol": 340.7}
{"radical": "CC(=O)[N]COC(=O)C(N)C(F)(F)F", "anion": "CC(=O)[N-]COC(=O)C(N)C(F)(F)F", "electron_affinity_kj_per_mol": 342.8}
{"radical": "CC(=O)[N]COC(=O)C(N)S(C)(=O)=O", "anion": "CC(=O)[N-]COC(=O)C(N)S(C)(=O)=O", "electron_affinity_kj_per_mol": 345.2}
{"radical": "CC(=O)[N]COC(=O)C(N)[N+](=O)[O-]", "anion": "CC(=O)[N-]COC(=O)C(N)[N+](=O)[O-]", "electron_affinity_kj_per_mol": 346.9}
{"radical": "CC(=O)[N]COC(=O)C(N)C(N)=O", "anion": "CC(=O)[N-]COC(=O)C(N)C(N)=O", "electron_affinity_kj_per_mol": 368.6}
{"radical": "CC(=O)NCOC(=O)C(N)C([NH])=O", "anion": "CC(=O)NCOC(=O)C(N)C([NH-])=O", "electron_affinity_kj_per_mol": 374.0}